Isomers, computed (isolated molecules, 298.15 K, ±1 kJ/mol)

C14H27NO:

isomer: relative enthalpy (kJ/mol)
CC[C@H]1C[C@@H]2[C@@H](CCO)C[C@@H](N(C)C)[C@@H]2C1: 0
CC[C@H]1C[C@@H]2[C@H](CCO)C[C@H](N(C)C)[C@@H]2C1: 12
CC[C@H]1C[C@H]2[C@@H](CCO)C[C@H](N(C)C)[C@H]2C1: 13
CC[C@H]1C[C@H]2[C@H](C1)[C@@H](CCO)C[C@@H]2N(C)C: 37

C22H30O:

C[C@H](c1ccc2c(c1)OCCC2)[C@H]1CCC[C@]23CCC[C@H]2C[C@H]13: 0
C[C@H](c1ccc2c(c1)OCCC2)[C@H]1CCC[C@@]23CCC[C@@H]2C[C@@H]13: 2
C[C@H](c1ccc2c(c1)OCCC2)[C@H]1CCC[C@]23CCC[C@H]2C[C@@H]13: 47
C[C@H](c1ccc2c(c1)OCCC2)[C@H]1CCC[C@@]23CCC[C@H]2C[C@@H]13: 89

C12H27BO7SSi:

CO[C@H]([C@H](CCO)[C@H]1[C@@H](S(C)(=O)=O)[C@@]1(O)B(O)O)[Si](C)(C)C: 0
CO[C@H]([C@H](CCO)[C@H]1[C@@H](S(C)(=O)=O)[C@]1(O)B(O)O)[Si](C)(C)C: 1
CO[C@H]([C@@H](CCO)[C@H]1[C@H](S(C)(=O)=O)[C@@]1(O)B(O)O)[Si](C)(C)C: 10
CO[C@H]([C@H](CCO)[C@@H]1[C@@H](S(C)(=O)=O)[C@]1(O)B(O)O)[Si](C)(C)C: 11

C17H21NO:

O[C@H]1CCC[C@H]1CCCc1cc2ccccc2cn1: 0
O[C@H]1CCC[C@@H]1CCCc1cc2ccccc2cn1: 8

C7H12ClNO4S:

CS(=O)(=O)[C@H]1C[C@@H](CC(=O)O)N[C@@H]1Cl: 0
CS(=O)(=O)[C@H]1C[C@H](CC(=O)O)N[C@@H]1Cl: 6
CS(=O)(=O)[C@H]1C[C@H](CC(=O)O)N[C@H]1Cl: 12
CS(=O)(=O)[C@H]1C[C@@H](CC(=O)O)N[C@H]1Cl: 14

C8H15ClO:

CCO[C@H]1CCCC[C@@H]1Cl: 0
CCO[C@H]1CCCC[C@H]1Cl: 1

C8H12O3:

O=C(/C=C/CCO)C[C@H]1CO1: 0
O=C(/C=C\CCO)C[C@H]1CO1: 8

C3H7N:

CC(C)=N: 0
C=C(C)N: 17
CCC=N: 25
C/C=N/C: 36
C=NCC: 54
C=CCN: 57
aminocyclopropane (NC1CC1): 79
C[C@H]1CN1: 92